## Calculated isomers (isolated molecules, 298.15 K)

### C13H22N4O (±0.012 eV)

isomer: relative enthalpy (eV)
CN(C)[C@H]1CCCC[C@@](C)(/N=N/c2cocn2)C1: 0.000
CN(C)[C@H]1CCCC[C@](C)(/N=N/c2cocn2)C1: 0.058

### C11H8N2S (±0.03 eV)

CSc1ccc2ccc(C#N)cc2n1: 0.000
N#Cc1ccc(-c2ccc(N)cc2)s1: 0.229
CSc1ccc2ccc(C#N)nc2c1: 0.231
CSc1cc2cnccc2cc1C#N: 0.338
N#Cc1ccc(-c2ccc(N)s2)cc1: 0.357
N#Cc1csc(Cc2ccccc2)n1: 0.404
N#Cc1nc(Cc2ccccc2)cs1: 0.502
N#CCc1ccc(-c2ccncc2)s1: 0.633
C=C[C@H](SC#N)c1ccc(C#N)cc1: 1.425
C#CCc1ccnc(-c2cccs2)n1: 1.884

### C5H6F3NO2S (±0.01 eV)

C[S@](=O)[C@H](C#N)COC(F)(F)F: 0.000
C[S@](=O)[C@@H](C#N)COC(F)(F)F: 0.017

### C16H23N3O4S (±0.015 eV)

CC(=O)[C@H](C)Oc1nc2c([nH]1)[C@H](OC(=O)[C@@H]1CCCCS1)CCN2: 0.000
CC(=O)[C@H](C)Oc1nc2c([nH]1)[C@@H](OC(=O)[C@H]1CCCCS1)CCN2: 0.054
CC(=O)[C@H](C)Oc1nc2c([nH]1)[C@H](OC(=O)[C@H]1CCCCS1)CCN2: 0.120
CC(=O)[C@H](C)Oc1nc2c([nH]1)[C@@H](OC(=O)[C@@H]1CCCCS1)CCN2: 0.256

### C12H13F3O2S (±0.03 eV)

CS[C@H](Cc1ccc(C(F)(F)F)cc1)OC(C)=O: 0.000
CSCC(=O)C[C@H](O)c1ccc(C(F)(F)F)cc1: 0.451
COCCSC(=O)Cc1ccc(C(F)(F)F)cc1: 0.768
FC(F)(F)O[C@H]1CO[C@H](SCc2ccccc2)C1: 0.784
C[S@](=O)[C@@H](CC=O)Cc1ccc(C(F)(F)F)cc1: 1.278

### C9H10ClNOS (±0.02 eV)

NC(=O)CSCc1ccc(Cl)cc1: 0.000
O=C(Cc1ccc(Cl)cc1)NCS: 0.173
CSCC(=O)Nc1cccc(Cl)c1: 0.187
O=C(CS)NCc1ccc(Cl)cc1: 0.213
CSc1cccc(C(=O)NCCl)c1: 0.240
CSCNC(=O)c1cccc(Cl)c1: 0.272
C[S@](=O)C/N=C/c1ccc(Cl)cc1: 1.795

### C5H7NO2Si (±0.008 eV)

N#CCOC(=O)/C=C\[SiH3]: 0.000
N#CCOC(=O)/C=C/[SiH3]: 0.012

### C18H32N2S (±0.013 eV)

C1C[C@H](NC[C@H]2CC[C@@H]3CCSCC[C@@H]3C2)[C@@H]2CC[C@@H]2N1: 0.000
C1C[C@H](NC[C@H]2CC[C@H]3CCSCC[C@@H]3C2)[C@@H]2CC[C@@H]2N1: 0.157
C1C[C@H](NC[C@H]2CC[C@H]3CCSCC[C@@H]3C2)[C@@H]2CC[C@H]2N1: 0.239
C1C[C@H](NC[C@@H]2CC[C@H]3CCSCC[C@H]3C2)[C@H]2CC[C@@H]2N1: 0.242